A distorted molecule, calculated forces (eV/Å, ±0.009) and positions (Å). Atoms in the order of the SMILES, hydrogens last

C=C(C)[C@@H](CCC(=O)O)OC(C)=O

Energy above the relaxed shape: 1.989 eV

27
forces, positions
C 1.487 0.265 -1.562 -2.429 1.685 0.652
C -1.512 -1.943 0.919 -1.316 1.555 -0.158
C 1.774 -2.726 0.779 -0.982 2.460 -1.307
C -3.465 0.673 0.341 -0.428 0.269 0.002
C -0.284 3.586 0.333 -0.496 -0.682 -1.244
C -2.726 -2.864 -1.752 0.303 -1.874 -1.007
C 11.685 -1.162 -2.897 -0.418 -2.784 -0.018
O -11.958 2.056 4.376 -1.378 -2.691 0.501
O 2.504 0.345 -2.467 0.436 -3.746 0.439
O 2.452 -0.583 0.795 0.840 0.779 0.227
C -2.576 -0.182 -0.675 1.601 0.158 1.223
C 0.262 -3.275 3.550 2.881 0.899 1.389
O 1.348 1.070 -0.474 1.137 -0.784 1.841
H 0.096 0.517 -0.438 -2.658 0.948 1.434
H 0.349 -0.612 0.458 -3.107 2.535 0.449
H 0.098 0.069 -0.397 0.056 2.761 -1.188
H 0.243 -0.170 -0.161 -1.160 1.977 -2.260
H -2.173 3.297 0.056 -1.582 3.255 -1.244
H 0.727 0.303 -0.999 -0.838 -0.247 0.918
H 0.438 -0.281 0.318 -1.555 -0.840 -1.502
H -0.152 -0.431 0.277 -0.070 -0.081 -2.075
H 0.546 0.127 0.343 0.242 -2.462 -1.948
H 1.673 0.137 0.692 1.303 -1.704 -0.790
H -1.174 -1.027 1.547 0.002 -4.229 1.096
H 0.873 0.422 -1.521 3.370 1.002 0.480
H 0.177 0.310 0.028 2.668 1.825 1.897
H -0.717 2.080 -1.468 3.457 0.139 2.105